Electron affinities of radicals, computed (gas phase, 298.15 K, from a machine-learned potential, ±2 kJ/mol)

radical,anion,electron affinity (kJ/mol)
[C]#CC(=C)COC=C,[C-]#CC(=C)COC=C,315
[C]#CC(=C)COC=CC=C,[C-]#CC(=C)COC=CC=C,324
[C]#CC(=C)COC=CS(C)(=O)=O,[C-]#CC(=C)COC=CS(C)(=O)=O,371
C#CC(=C)COC=CS([CH2])(=O)=O,C#CC(=C)COC=CS([CH2-])(=O)=O,221
[C]#CC=COCC(=C)C(=C)C,[C-]#CC=COCC(=C)C(=C)C,279
[C]#CC=COCC(=C)CC(=O)O,[C-]#CC=COCC(=C)CC(=O)O,308
C#CC=COCC(=C)[CH]C(=O)O,C#CC=COCC(=C)[CH-]C(=O)O,205
C#CC=COCC(=C)CC([O])=O,C#CC=COCC(=C)CC(=O)[O-],376
[C]#CC=COCC(=C)CO,[C-]#CC=COCC(=C)CO,308
C#CC=COCC(=C)C[O],C#CC=COCC(=C)C[O-],225